Bond strengths, calculated (isolated molecules, 298.15 K, some bonds left out, ±2 kJ/mol)

C#Cc1ccnc(C(N)=O)c1

bond: radicals formed | bond dissociation enthalpy (kJ/mol)
C-C: [C]#C + NC(=O)c1c[c]ccn1 | 579
C-H: [C]#Cc1ccnc(C(N)=O)c1 + hydrogen atom ([H]) | 561
C-H: C#Cc1[c]c(C(N)=O)ncc1 + hydrogen atom ([H]) | 489
N-H: C#Cc1ccnc(C([NH])=O)c1 + hydrogen atom ([H]) | 487
C-H: C#Cc1[c]cnc(C(N)=O)c1 + hydrogen atom ([H]) | 482
C-H: C#Cc1c[c]nc(C(N)=O)c1 + hydrogen atom ([H]) | 454
C-N: C#Cc1ccnc([C]=O)c1 + amino radical ([NH2]) | 440
C-C: C#Cc1c[c]ncc1 + N[C]=O | 418

C=Cc1cnc(CO)nc1

C-C: vinyl radical ([CH]=C) + OCc1nc[c]cn1 | 494
C-H: [CH]=Cc1cnc(CO)nc1 + hydrogen atom ([H]) | 465
O-H: C=Cc1cnc(C[O])nc1 + hydrogen atom ([H]) | 457
C-H: C=Cc1[c]nc(CO)nc1 + hydrogen atom ([H]) | 442
C-H: C=[C]c1cnc(CO)nc1 + hydrogen atom ([H]) | 435
C-C: C=Cc1cn[c]nc1 + [CH2]O | 421
C-O: [CH2]c1ncc(C=C)cn1 + hydroxyl radical ([OH]) | 353
C-H: C=Cc1cnc([CH]O)nc1 + hydrogen atom ([H]) | 330

COCC(=O)C=CO

C-O: [CH]=CC(=O)COC + hydroxyl radical ([OH]) | 504
C-H: COCC(=O)[C]=CO + hydrogen atom ([H]) | 491
C-C: COC[C]=O + [CH]=CO | 450
C-H: [CH2]OCC(=O)C=CO + hydrogen atom ([H]) | 406
O-H: COCC(=O)C=C[O] + hydrogen atom ([H]) | 394
C-H: CO[CH]C(=O)C=CO + hydrogen atom ([H]) | 352
C-O: methyl radical ([CH3]) + [O]CC(=O)C=CO | 351
C-C: [CH2]OC + O=[C]C=CO | 349
C-O: methoxy radical (C[O]) + [CH2]C(=O)C=CO | 327

Cc1cccc(NO)c1

C-H: Cc1cc[c]c(NO)c1 + hydrogen atom ([H]) | 475
C-H: Cc1[c]ccc(NO)c1 + hydrogen atom ([H]) | 475
C-H: Cc1[c]c(NO)ccc1 + hydrogen atom ([H]) | 474
C-H: Cc1c[c]cc(NO)c1 + hydrogen atom ([H]) | 470
C-C: methyl radical ([CH3]) + ONc1c[c]ccc1 | 431
C-H: [CH2]c1cccc(NO)c1 + hydrogen atom ([H]) | 374
C-N: Cc1c[c]ccc1 + [NH]O | 352
N-H: Cc1cccc([N]O)c1 + hydrogen atom ([H]) | 333
O-H: Cc1cccc(N[O])c1 + hydrogen atom ([H]) | 297
N-O: Cc1cccc([NH])c1 + hydroxyl radical ([OH]) | 208

CCC(=O)NCC#N

C-C: [CH2]NC(=O)CC + [C]#N | 462
N-H: CCC(=O)[N]CC#N + hydrogen atom ([H]) | 453
C-H: [CH2]CC(=O)NCC#N + hydrogen atom ([H]) | 425
C-N: CC[C]=O + N#CC[NH] | 402
C-H: C[CH]C(=O)NCC#N + hydrogen atom ([H]) | 391
C-C: ethyl radical ([CH2]C) + N#CCN[C]=O | 372
C-C: methyl radical ([CH3]) + [CH2]C(=O)NCC#N | 363
C-N: CCC([NH])=O + [CH2]C#N | 355
C-H: CCC(=O)N[CH]C#N + hydrogen atom ([H]) | 353

NC(=O)c1ccc(S)nc1

C-H: NC(=O)c1c[c]c(S)nc1 + hydrogen atom ([H]) | 476
C-H: NC(=O)c1[c]cc(S)nc1 + hydrogen atom ([H]) | 465
N-H: [NH]C(=O)c1ccc(S)nc1 + hydrogen atom ([H]) | 463
C-H: NC(=O)c1[c]nc(S)cc1 + hydrogen atom ([H]) | 441
C-C: N[C]=O + Sc1cc[c]cn1 | 426
C-N: amino radical ([NH2]) + O=[C]c1ccc(S)nc1 | 412
S-H: NC(=O)c1ccc([S])nc1 + hydrogen atom ([H]) | 364
C-S: NC(=O)c1cc[c]nc1 + sulfanyl radical ([SH]) | 358

C#CC=CC(=O)OCC#C

C-C: [C]#C + [CH]=CC(=O)OCC#C | 582
C-H: [C]#CCOC(=O)C=CC#C + hydrogen atom ([H]) | 560
C-C: C#CC=CC(=O)O[CH2] + [C]#C | 504
C-H: C#CC=[C]C(=O)OCC#C + hydrogen atom ([H]) | 479
C-C: [CH]=CC#C + C#CCO[C]=O | 451
C-H: C#C[C]=CC(=O)OCC#C + hydrogen atom ([H]) | 430
C-O: C#CC=C[C]=O + C#CC[O] | 418
C-H: C#C[CH]OC(=O)C=CC#C + hydrogen atom ([H]) | 365
C-O: C#CC=CC([O])=O + C#C[CH2] | 316